Enthalpies of homolysis of O=C(F)CF (calculated, gas phase, 298.15 K, ±0.017 eV)

bond: radicals formed; enthalpy of homolysis (eV)
C-F: O=[C]CF + [F]; 5.208
C-F: [CH2]C(=O)F + [F]; 4.477
C-H: O=C(F)[CH]F + [H]; 4.045
C-C: O=[C]F + [CH2]F; 4.029